Acidities, calculated (gas phase, 298.15 K, from a machine-learned potential, ±0.6 kcal/mol)

COc1ccc(-c2ccnc(O)c2)cc1

ion formed: atom; deprotonation enthalpy (kcal/mol)
COc1ccc(-c2ccnc([O-])c2)cc1: O; 346.6

N#CCC=Cc1cccc(Cc2ccccc2)c1

N#C[CH-]C=Cc1cccc(Cc2ccccc2)c1: C; 343.9